**Effects of one substituent, computed (gas phase, 298.15 K, machine-learned potential, ±0.6 kcal/mol)**

**Bond dissociation enthalpy**

substituent	molecule	product	bond dissociation enthalpy (kcal/mol)
carboxymethyl	O=C(O)CCc1cccc(-c2ccco2)c1	O=C(O)CCc1c[c]cc(-c2ccco2)c1 + [H]	112.4
H	Cc1cccc(-c2ccco2)c1	Cc1c[c]cc(-c2ccco2)c1 + [H]	112.6
methoxycarbonyl	COC(=O)Cc1cccc(-c2ccco2)c1	COC(=O)Cc1c[c]cc(-c2ccco2)c1 + [H]	112.8
carbamoyl	NC(=O)Cc1cccc(-c2ccco2)c1	NC(=O)Cc1c[c]cc(-c2ccco2)c1 + [H]	112.9
fluoro	FCc1cccc(-c2ccco2)c1	FCc1c[c]cc(-c2ccco2)c1 + [H]	112.9

substituent	molecule	product	bond dissociation enthalpy (kcal/mol)
chloro	C=C(C)C(=O)CCC(=O)Cl	C=C(C)[C]=O + [CH2]CC(=O)Cl	84.8
4-aminophenyl	C=C(C)C(=O)CCC(=O)c1ccc(N)cc1	C=C(C)[C]=O + [CH2]CC(=O)c1ccc(N)cc1	85.0
carboxy	C=C(C)C(=O)CCC(=O)C(=O)O	C=C(C)[C]=O + [CH2]CC(=O)C(=O)O	85.0
4-methoxyphenyl	C=C(C)C(=O)CCC(=O)c1ccc(OC)cc1	C=C(C)[C]=O + [CH2]CC(=O)c1ccc(OC)cc1	85.0
4-pyridyl	C=C(C)C(=O)CCC(=O)c1ccncc1	C=C(C)[C]=O + [CH2]CC(=O)c1ccncc1	85.1

**Loss of carbon dioxide**

substituent	molecule	product	reaction enthalpy (kcal/mol)
formyl	CC#CCC(C=O)C(=O)O	CC#CCCC=O + O=C=O	-9.0
2-thienyl	CC#CCC(C(=O)O)c1cccs1	CC#CCCc1cccs1 + O=C=O	-7.6
4-(trifluoromethyl)phenyl	CC#CCC(C(=O)O)c1ccc(C(F)(F)F)cc1	CC#CCCc1ccc(C(F)(F)F)cc1 + O=C=O	-7.2
methylthio	CC#CCC(SC)C(=O)O	CC#CCCSC + O=C=O	-6.7
H	CC#CCCC(=O)O	CC#CCC + O=C=O	-6.6